Deprotonation enthalpies (computed, gas phase, 298.15 K, from a machine-learned potential, ±0.5 kcal/mol):

CCC(=O)OCN(C)C:

ion formed: atom | deprotonation enthalpy (kcal/mol)
C[CH-]C(=O)OCN(C)C: C | 369.7

NCC=CC(=O)CS:

NCC=CC(=O)C[S-]: S | 341.3
NCC=CC(=O)[CH-]S: C | 349.0